Computed proton affinities (gas phase, 298.15 K, from a machine-learned potential, ±2 kJ/mol)

CC(=O)CNC(=O)CO

ion formed	atom	proton affinity (kJ/mol)
CC(=O)CNC(=[OH+])CO	O	902

CC(=O)CNC(=O)CS

ion formed	atom	proton affinity (kJ/mol)
CC(=O)CNC(=[OH+])CS	O	879